Calculated heats of reaction (isolated molecules, 298.15 K, ±3 kJ/mol)

reaction	type	ΔH (kJ/mol)	ΔG (kJ/mol)
CNC1CCCOC1O + chlorine (ClCl) -> CNC1(Cl)CCCOC1O + hydrogen chloride (Cl)	chlorination of a saturated carbon	-153.2	-149.6
CNC1CCCOC1O -> CNC1=COCCC1 + water (O)	loss of water	55.5	5.5
CNC1CCCOC1O + chlorine (ClCl) -> CNC1C(Cl)CCOC1O + hydrogen chloride (Cl)	chlorination of a saturated carbon	-122.3	-121.8
CNC1CCCOC1O -> CNC1CCCOC1=O + hydrogen ([H][H])	loss of hydrogen from the alcohol	39.6	-0.3
CNC1CCCS1 + hydrogen peroxide (OO) -> CNC1CCCS1=O + water (O)	oxidation of the sulfur atom with hydrogen peroxide	-218.9	-213.4
CNC1CCCS1 + chlorine (ClCl) -> ClCNC1CCCS1 + hydrogen chloride (Cl)	chlorination of a saturated carbon	-137.4	-134.6
CNC1CCCS1 + chlorine (ClCl) -> CNC1CC(Cl)CS1 + hydrogen chloride (Cl)	chlorination of a saturated carbon	-127.8	-125.8
CNC1CCCSC1 + chlorine (ClCl) -> CNC1CCCSC1Cl + hydrogen chloride (Cl)	chlorination of a saturated carbon	-129.7	-125.9
CNC1CCCSC1 + hydrogen peroxide (OO) -> CNC1CCCS(=O)C1 + water (O)	oxidation of the sulfur atom with hydrogen peroxide	-218.0	-210.8
CNC1CCCSC1 + chlorine (ClCl) -> CNC1(Cl)CCCSC1 + hydrogen chloride (Cl)	chlorination of a saturated carbon	-151.5	-147.4
CNC1CCCc2ccccc2C1 + nitric acid (O[N+](=O)[O-]) -> CNC1CCCc2c(cccc2[N+](=O)[O-])C1 + water (O)	nitration of the aromatic ring with nitric acid	-116.9	-110.2
CNC1CCCc2ccccc2C1 + chlorine (ClCl) -> CNC1CCCc2cccc(Cl)c2C1 + hydrogen chloride (Cl)	chlorination of the aromatic ring	-123.8	-120.7
CNC1CCCc2ccccc2C1 + nitric acid (O[N+](=O)[O-]) -> CNC1CCCc2cc([N+](=O)[O-])ccc2C1 + water (O)	nitration of the aromatic ring with nitric acid	-132.3	-126.0
CNC1CCCc2ccccc2C1 + chlorine (ClCl) -> ClCNC1CCCc2ccccc2C1 + hydrogen chloride (Cl)	chlorination of a saturated carbon	-144.5	-141.0
CNC1CCN(C(C)c2ccn[nH]2)CN1 + nitric acid (O[N+](=O)[O-]) -> CNC1CCN(C(C)c2[nH]ncc2[N+](=O)[O-])CN1 + water (O)	nitration of the aromatic ring with nitric acid	-118.2	-109.7
CNC1CCN(C(C)c2ccn[nH]2)CN1 + chlorine (ClCl) -> CNC1CCN(C(C)c2cc(Cl)n[nH]2)CN1 + hydrogen chloride (Cl)	chlorination of the aromatic ring	-112.5	-108.4
CNC1CCN(C(C)c2ccn[nH]2)CN1 + chlorine (ClCl) -> CNC1CCN(C(C)c2[nH]ncc2Cl)CN1 + hydrogen chloride (Cl)	chlorination of the aromatic ring	-106.7	-103.2
CNC1CCN(C(C)c2ccn[nH]2)CN1 + chlorine (ClCl) -> CNC1(Cl)CCN(C(C)c2ccn[nH]2)CN1 + hydrogen chloride (Cl)	chlorination of a saturated carbon	-152.2	-148.7
CNC1CCNC1 + chlorine (ClCl) -> CNC1CCNC1Cl + hydrogen chloride (Cl)	chlorination of a saturated carbon	-157.3	-154.6
CNC1CCNC1 + chlorine (ClCl) -> CNC1(Cl)CCNC1 + hydrogen chloride (Cl)	chlorination of a saturated carbon	-155.4	-153.3
CNC1CCNCC1 + chlorine (ClCl) -> ClCNC1CCNCC1 + hydrogen chloride (Cl)	chlorination of a saturated carbon	-144.7	-142.4
CNC1CCNCC1 + chlorine (ClCl) -> CNC1CCNCC1Cl + hydrogen chloride (Cl)	chlorination of a saturated carbon	-137.3	-134.0
CNC1CCSC(F)C1 + chlorine (ClCl) -> FC1CC(NCCl)CCS1 + hydrogen chloride (Cl)	chlorination of a saturated carbon	-143.2	-139.9
CNC1CCSC(F)C1 + hydrogen peroxide (OO) -> CNC1CCS(=O)C(F)C1 + water (O)	oxidation of the sulfur atom with hydrogen peroxide	-203.1	-197.1
CNC1CCSC(F)C1 + chlorine (ClCl) -> CNC1(Cl)CCSC(F)C1 + hydrogen chloride (Cl)	chlorination of a saturated carbon	-144.8	-140.2
CNC1CCSC1C(=O)O -> CNC1CCSC1 + carbon dioxide (O=C=O)	loss of carbon dioxide	-27.3	-72.0
CNC1CCSC1C(=O)O + chlorine (ClCl) -> CNC1C(Cl)CSC1C(=O)O + hydrogen chloride (Cl)	chlorination of a saturated carbon	-127.1	-123.8
CNC1CCSC1C(=O)O + chlorine (ClCl) -> CNC1CC(Cl)SC1C(=O)O + hydrogen chloride (Cl)	chlorination of a saturated carbon	-123.0	-119.5
CNC1CCSC1C(=O)O + hydrogen peroxide (OO) -> CNC1CCS(=O)C1C(=O)O + water (O)	oxidation of the sulfur atom with hydrogen peroxide	-219.2	-210.4
CNC1CCSCC1C + hydrogen peroxide (OO) -> CNC1CCS(=O)CC1C + water (O)	oxidation of the sulfur atom with hydrogen peroxide	-219.4	-212.1
CNC1CCSCC1C + chlorine (ClCl) -> CNC1CCSCC1(C)Cl + hydrogen chloride (Cl)	chlorination of a saturated carbon	-141.6	-135.8
CNC1CCSCC1C + chlorine (ClCl) -> CNC1C(C)CSCC1Cl + hydrogen chloride (Cl)	chlorination of a saturated carbon	-125.8	-121.7